## Isomers of C5H12O2 (computed, isolated molecules, 298.15 K, ±0.007 eV)

isomer,relative enthalpy (eV)
CC[C@H](O)[C@@H](C)O,0.006
CC[C@H](O)[C@H](C)O,0.000